**Electron affinities of radicals (computed, isolated molecules, 298.15 K, machine-learned potential, ±0.5 kcal/mol)**

radical,anion,electron affinity (kcal/mol)
[CH2]C(=O)OCc1ccccc1,[CH2-]C(=O)OCc1ccccc1,44.3